**Calculated conformers of COP(OC)OCC=O (isolated molecules, atoms numbered as in the SMILES, hydrogens last, machine-learned potential, ±0.004 eV)**

| conformer | shape | relative energy (eV) |
| --- | --- | --- |
| 1 | C1-O2-P3-O4 -72°; O2-P3-O4-C5 165°; O2-P3-O6-C7 54°; P3-O6-C7-C8 97°; O6-C7-C8-O9 -3° | 0.000 |
| 2 | C1-O2-P3-O4 -177°; O2-P3-O4-C5 45°; O2-P3-O6-C7 150°; P3-O6-C7-C8 -81°; O6-C7-C8-O9 7° | 0.015 |
| 3 | C1-O2-P3-O4 51°; O2-P3-O4-C5 91°; O2-P3-O6-C7 171°; P3-O6-C7-C8 -95°; O6-C7-C8-O9 172° | 0.016 |
| 4 | C1-O2-P3-O4 -73°; O2-P3-O4-C5 169°; O2-P3-O6-C7 47°; P3-O6-C7-C8 168°; O6-C7-C8-O9 -179° | 0.034 |
| 5 | C1-O2-P3-O4 43°; O2-P3-O4-C5 -178°; O2-P3-O6-C7 -94°; P3-O6-C7-C8 103°; O6-C7-C8-O9 163° | 0.040 |